## Geometry, calculated (gas phase, Å, at the energy minimum)

34
C12H12BFN2O6
H -5.8394 -0.9221 2.3184
H 2.3520 1.8202 -1.0305
H 1.7883 2.3672 1.3421
H 6.4303 -2.5352 -0.4741
C 1.5705 -0.9461 -0.7172
O 0.4664 1.1003 -2.0276
C 1.9927 -1.9445 0.3575
O -3.5052 -1.4988 1.8788
C -1.6225 0.8402 -0.9222
H -5.2356 1.6936 -0.1538
H 2.7005 -2.6557 -0.0646
N 2.5847 1.4552 -0.1123
C -3.5119 2.2377 -1.3336
C 4.8741 -1.5966 0.8746
C 2.7193 -0.7947 1.0707
H 3.5673 -0.2002 -0.8236
C -0.1995 0.4994 -1.2265
H -1.5968 2.4566 -2.3223
O 3.9959 -1.0580 1.6707
C 5.6891 -2.0970 0.1441
F 1.7122 -1.3881 -1.9967
H 2.1298 -0.3386 1.8572
H 1.1954 -2.4486 0.8921
C -2.1914 1.9124 -1.6047
C -3.5580 0.4241 0.2440
N -2.2753 0.1105 -0.0202
O 1.4257 1.7756 0.6796
C 2.6837 0.0255 -0.2213
H -2.6181 -1.4774 1.4973
B -4.2357 -0.5061 1.3182
C -4.2043 1.4818 -0.3971
O -5.5332 -0.2955 1.6597
O 0.2381 -0.5590 -0.5129
H -3.9891 3.0621 -1.8438
SMILES: C#CO[C@@H]1C[C@@](F)(OC(=O)c2cccc(B(O)O)n2)[C@H]1NO

34
C12H12BFN2O6
O 0.2143 1.3414 -0.6577
C -2.2598 1.7281 -0.7215
C -2.7062 -0.7589 -2.5381
C 1.9410 -0.7566 -0.5117
H -4.2312 -2.4323 -2.5206
N -2.5315 0.5837 0.1059
O 2.5648 -1.1399 4.4900
H -0.2510 2.1052 -3.0197
O -1.7983 0.1700 -2.6046
H -1.3524 3.4539 -2.5946
C 0.3787 0.8736 0.6125
H -2.3544 0.8228 1.0743
O 4.1472 -2.7251 3.7249
H 1.9228 -0.5231 4.1154
H 1.5697 -0.4440 -1.4748
C -3.5256 -1.6409 -2.5052
C 2.9070 -1.7472 -0.3897
O -3.9493 0.3738 0.0391
C -2.2539 1.4888 -2.2519
C -0.8163 2.2651 -0.8662
H 4.0889 -2.8706 1.0220
H -4.0078 -0.4298 -0.4910
F -0.5406 3.4096 -0.1894
H -3.1637 1.7128 -2.8005
C -1.0533 2.4345 -2.3677
B 3.1865 -1.7955 3.4834
C 2.7860 -1.4735 1.9944
C 3.3374 -2.1074 0.8783
H -2.9073 2.5854 -0.5104
O -0.2488 1.2611 1.5544
H 3.3115 -2.2259 -1.2699
C 1.4429 -0.1768 0.6522
H 4.3083 -2.8399 4.6638
N 1.8444 -0.5222 1.8747
SMILES: C#CO[C@@H]1C[C@](F)(OC(=O)c2cccc(B(O)O)n2)[C@@H]1NO

34
C12H12BFN2O6
O -0.8453 -1.7042 -1.1402
O 1.3791 4.9258 -2.7549
O 0.6269 -0.5118 0.0827
O -0.5489 -1.5700 4.1348
F 1.5143 -2.5369 0.4305
H 0.5754 -3.0150 3.3057
C -1.1061 -0.4052 3.9718
H 1.8929 2.8530 -0.4359
H -0.7243 -5.0627 2.0300
C -0.1888 -0.7079 -0.9677
B 1.3444 3.8093 -1.9828
C 1.2379 -1.1314 2.3651
H -1.3181 -1.3591 1.6021
H 2.2791 -1.3448 2.5820
H -1.3050 -3.3625 0.2812
O 2.0506 3.7193 -0.8318
C -0.2173 0.4582 -1.9029
N -1.1660 -3.3856 1.2863
H 1.9502 5.6025 -2.3857
H -2.0859 1.6214 3.7390
C -1.6201 0.6738 3.8310
C 0.4613 2.5871 -2.4375
N 0.4992 1.5377 -1.5951
C -0.5543 -2.1381 1.6548
C -1.0415 1.4324 -3.9182
C -0.3001 2.5642 -3.6075
C 0.1807 -2.0550 2.9973
H -1.5543 -0.5568 -3.2289
O -0.2217 -4.4517 1.4874
H 1.0060 -0.0813 2.5327
C -1.0022 0.3527 -3.0481
C 0.7368 -1.5762 0.9959
H -1.6376 1.3892 -4.8183
H -0.2974 3.4295 -4.2546
SMILES: C#CO[C@@H]1C[C@](F)(OC(=O)c2cccc(B(O)O)n2)[C@H]1NO

25
C9H14OS
H 1.7342 -0.6900 0.3480
C -0.0480 0.6451 2.8152
H -1.6906 2.2951 -1.5886
H 1.2418 -1.3135 -2.1569
C -0.4001 0.7940 -0.7289
H -2.4399 1.3760 -0.2768
H -0.5827 -2.6396 -0.0951
H 0.7201 2.0465 -2.0635
C 0.8985 1.4660 -1.1603
C -0.2209 0.2992 3.9554
H -0.3715 0.0200 4.9665
O 0.1383 1.0307 1.5884
H 0.8079 -1.4909 1.6065
H -1.2460 -0.3352 0.8823
S -0.9801 -0.4048 -1.9788
H 1.6885 0.7484 -1.3723
H -0.0327 -2.4785 -2.4944
C -0.2611 0.0372 0.5902
C 0.2782 -1.6898 -1.8106
C 0.3758 -2.2037 -0.3832
C -1.5114 1.8330 -0.6182
H 1.1251 -2.9961 -0.3314
H -1.2221 2.6088 0.0886
H 1.2488 2.1356 -0.3747
C 0.7497 -1.0935 0.5924
SMILES: C#CO[C@@H]1CCCSC1(C)C

17
C6H7NO3
C 1.8298 0.3083 1.1991
H -1.9914 0.5632 1.5720
C -0.2015 0.9606 0.3217
N -0.2532 -0.1124 -0.6373
C 2.4987 -0.5981 1.6207
O -0.6101 -0.9204 -2.7319
C -0.1930 -0.0630 -1.9932
O 0.4065 1.0743 -2.4057
C -1.1435 -0.9580 0.1618
H 3.1157 -1.3851 1.9716
H -0.4964 -0.2118 2.1582
H -2.1272 -1.0715 -0.2882
H -0.6094 1.9080 -0.0172
H 0.4318 1.0206 -3.3671
H -0.7223 -1.9331 0.3903
C -1.0513 0.1072 1.2812
O 1.1169 1.3112 0.7639
SMILES: C#CO[C@@H]1CCN1C(=O)O

21
C7H7ClN4O2
C -1.5117 0.6582 0.0235
H 1.9063 0.3931 -0.3250
C -0.6107 -3.1227 1.3668
O 0.7718 2.0758 -0.7635
N 0.8233 -2.0040 0.1123
N 0.4612 -3.2227 0.5629
H 0.9722 -4.0374 0.2761
C 1.5356 2.5519 -1.7050
C -0.0920 0.2541 0.4813
N -2.2163 1.4805 0.8129
H 2.8436 3.4301 -3.3284
Cl 0.4066 1.0323 2.0257
C 0.8883 0.6525 -0.6063
C 2.2378 3.0099 -2.5674
N -0.9814 -1.8656 1.4716
H -1.0751 -3.9691 1.8411
O -1.9029 0.2045 -1.0325
H -1.8466 1.8147 1.6818
C -0.0745 -1.2257 0.6862
H -3.1426 1.7308 0.5206
H 0.6072 0.1590 -1.5342
SMILES: C#COC[C@@](Cl)(C(N)=O)c1nc[nH]n1